Computed effects of one substituent (gas phase, 298.15 K, ±0.5 kcal/mol)

Bond dissociation enthalpy:

substituent: molecule; product; bond dissociation enthalpy (kcal/mol)
tert-butyl: CC(C)(C)c1cccc(NCS)c1; CC(C)(C)c1[c]c(NCS)ccc1 + [H]; 110.4
dimethylamino: CN(C)c1cccc(NCS)c1; CN(C)c1[c]c(NCS)ccc1 + [H]; 110.6
acetamido: CC(=O)Nc1cccc(NCS)c1; CC(=O)Nc1[c]c(NCS)ccc1 + [H]; 111.0
isopropyl: CC(C)c1cccc(NCS)c1; CC(C)c1[c]c(NCS)ccc1 + [H]; 111.1
carbamoyl: NC(=O)c1cccc(NCS)c1; NC(=O)c1[c]c(NCS)ccc1 + [H]; 111.2
vinyl: C=Cc1cccc(NCS)c1; C=Cc1[c]c(NCS)ccc1 + [H]; 111.6
benzyl: SCNc1cccc(Cc2ccccc2)c1; SCNc1[c]c(Cc2ccccc2)ccc1 + [H]; 111.8
ethyl: CCc1cccc(NCS)c1; CCc1[c]c(NCS)ccc1 + [H]; 111.8
phenyl: SCNc1cccc(-c2ccccc2)c1; SCNc1[c]c(-c2ccccc2)ccc1 + [H]; 111.9
methyl: Cc1cccc(NCS)c1; Cc1[c]c(NCS)ccc1 + [H]; 111.9
acetyl: CC(=O)c1cccc(NCS)c1; CC(=O)c1[c]c(NCS)ccc1 + [H]; 112.0
H: SCNc1ccccc1; SCNc1[c]cccc1 + [H]; 112.0
cyclopropyl: SCNc1cccc(C2CC2)c1; SCNc1[c]c(C2CC2)ccc1 + [H]; 112.3
hydroxymethyl: OCc1cccc(NCS)c1; OCc1[c]c(NCS)ccc1 + [H]; 112.3
acetoxy: CC(=O)Oc1cccc(NCS)c1; CC(=O)Oc1[c]c(NCS)ccc1 + [H]; 112.4
aminomethyl: NCc1cccc(NCS)c1; NCc1[c]c(NCS)ccc1 + [H]; 112.5
methylthio: CSc1cccc(NCS)c1; CSc1[c]c(NCS)ccc1 + [H]; 112.7
mercapto: SCNc1cccc(S)c1; SCNc1[c]c(S)ccc1 + [H]; 112.8
methoxycarbonyl: COC(=O)c1cccc(NCS)c1; COC(=O)c1[c]c(NCS)ccc1 + [H]; 113.2
hydroxy: Oc1cccc(NCS)c1; Oc1[c]c(NCS)ccc1 + [H]; 113.3
bromo: SCNc1cccc(Br)c1; SCNc1[c]c(Br)ccc1 + [H]; 113.3
carboxy: O=C(O)c1cccc(NCS)c1; O=C(O)c1[c]c(NCS)ccc1 + [H]; 113.3
ethynyl: C#Cc1cccc(NCS)c1; C#Cc1[c]c(NCS)ccc1 + [H]; 113.3
trifluoromethyl: FC(F)(F)c1cccc(NCS)c1; FC(F)(F)c1[c]c(NCS)ccc1 + [H]; 113.4
methoxy: COc1cccc(NCS)c1; COc1[c]c(NCS)ccc1 + [H]; 113.5
methylsulfonyl: CS(=O)(=O)c1cccc(NCS)c1; CS(=O)(=O)c1[c]c(NCS)ccc1 + [H]; 113.6
formyl: O=Cc1cccc(NCS)c1; O=Cc1[c]c(NCS)ccc1 + [H]; 113.7
chloro: SCNc1cccc(Cl)c1; SCNc1[c]c(Cl)ccc1 + [H]; 113.9
cyano: N#Cc1cccc(NCS)c1; N#Cc1[c]c(NCS)ccc1 + [H]; 113.9
amino: Nc1cccc(NCS)c1; Nc1[c]c(NCS)ccc1 + [H]; 114.0
nitro: O=[N+]([O-])c1cccc(NCS)c1; O=[N+]([O-])c1[c]c(NCS)ccc1 + [H]; 114.8
fluoro: Fc1cccc(NCS)c1; Fc1[c]c(NCS)ccc1 + [H]; 114.9

Proton affinity:

substituent: molecule; product; proton affinity (kcal/mol)
formyl: O=Cc1cc(-c2cccs2)no1; O=Cc1cc(-c2cccs2)[nH+]o1; 205.1
carbamoyl: NC(=O)c1cc(-c2cccs2)no1; NC(=O)c1cc(-c2cccs2)[nH+]o1; 207.7
fluoromethyl: FCc1cc(-c2cccs2)no1; FCc1cc(-c2cccs2)[nH+]o1; 210.8
H: c1csc(-c2ccon2)c1; c1csc(-c2cco[nH+]2)c1; 210.8
hydroxymethyl: OCc1cc(-c2cccs2)no1; OCc1cc(-c2cccs2)[nH+]o1; 215.6
4-aminophenyl: Nc1ccc(-c2cc(-c3cccs3)no2)cc1; Nc1ccc(-c2cc(-c3cccs3)[nH+]o2)cc1; 223.7